Molecules relaxed and distorted, calculated positions (Å). Atoms in the order of the SMILES, hydrogens last

C=CC(=C)CO/C=C\c1ccc(Cl)cc1

34.1 kcal/mol higher:
28
positions
C -4.480 -1.269 1.867
C -3.726 -0.164 1.831
C -2.399 -0.062 1.228
C -1.716 1.089 1.266
C -1.833 -1.297 0.582
O -0.564 -1.080 -0.010
C -0.607 -0.537 -1.253
C 0.443 0.037 -1.854
C 1.785 0.280 -1.332
C 2.214 -0.105 -0.055
C 3.501 0.179 0.382
C 4.380 0.849 -0.459
Cl 6.468 1.304 0.251
C 3.989 1.238 -1.731
C 2.699 0.953 -2.155
H -4.157 -2.205 1.436
H -5.451 -1.259 2.339
H -4.103 0.745 2.285
H -2.144 1.961 1.742
H -0.732 1.182 0.831
H -1.690 -2.078 1.328
H -2.531 -1.680 -0.171
H -1.561 -0.618 -1.763
H 0.256 0.380 -2.864
H 1.538 -0.633 0.599
H 3.826 -0.120 1.367
H 4.683 1.758 -2.375
H 2.391 1.257 -3.147

Relaxed:
28
positions
C -4.480 -1.269 1.867
C -3.726 -0.164 1.831
C -2.399 -0.062 1.228
C -1.716 1.089 1.266
C -1.833 -1.297 0.582
O -0.564 -1.080 -0.010
C -0.607 -0.537 -1.253
C 0.443 0.037 -1.854
C 1.785 0.280 -1.332
C 2.214 -0.105 -0.055
C 3.501 0.179 0.382
C 4.380 0.849 -0.459
Cl 5.986 1.199 0.087
C 3.989 1.238 -1.731
C 2.699 0.953 -2.155
H -4.157 -2.205 1.436
H -5.451 -1.259 2.339
H -4.103 0.745 2.285
H -2.144 1.961 1.742
H -0.732 1.182 0.831
H -1.690 -2.078 1.328
H -2.531 -1.680 -0.171
H -1.561 -0.618 -1.763
H 0.256 0.380 -2.864
H 1.538 -0.633 0.599
H 3.826 -0.120 1.367
H 4.683 1.758 -2.375
H 2.391 1.257 -3.147

C=C[C@@H](S/C=C/[S@@](C)=O)c1ccc(F)cc1

162.1 kcal/mol higher:
29
positions
C -2.386 0.646 0.903
C -1.397 1.074 0.379
C -0.019 0.530 0.568
S 0.605 -0.329 -0.937
C -0.666 -1.440 -1.227
C -0.763 -2.154 -2.292
S -2.146 -3.378 -2.419
C -1.029 -4.796 -2.406
O -2.675 -3.326 -0.856
C 0.997 1.517 1.079
C 1.212 2.632 0.201
C 2.167 3.570 0.539
C 2.794 3.518 1.763
F 3.698 4.371 2.114
C 2.640 2.325 2.415
C 1.534 1.430 2.254
H -3.412 1.061 0.838
H -2.491 -0.395 1.725
H -1.545 1.989 -0.278
H -0.154 -0.248 1.319
H -1.289 -1.544 -0.327
H -0.351 -2.174 -3.113
H -0.565 -4.910 -1.648
H -0.558 -4.748 -3.386
H -1.752 -5.678 -2.393
H 0.803 2.788 -0.874
H 2.385 4.498 -0.219
H 3.131 2.419 3.579
H 1.485 0.742 2.799

Relaxed:
29
positions
C -2.513 0.609 0.977
C -1.429 1.110 0.386
C -0.058 0.545 0.579
S 0.547 -0.241 -0.968
C -0.674 -1.462 -1.175
C -0.822 -2.204 -2.273
S -2.142 -3.388 -2.291
C -1.103 -4.847 -2.456
O -2.708 -3.424 -0.921
C 0.963 1.582 0.972
C 1.253 2.660 0.132
C 2.184 3.621 0.503
C 2.818 3.488 1.726
F 3.719 4.415 2.090
C 2.558 2.436 2.582
C 1.625 1.481 2.193
H -3.491 1.035 0.809
H -2.449 -0.242 1.642
H -1.510 1.955 -0.287
H -0.088 -0.234 1.341
H -1.343 -1.646 -0.340
H -0.250 -2.089 -3.184
H -0.444 -4.896 -1.593
H -0.536 -4.781 -3.383
H -1.768 -5.707 -2.484
H 0.756 2.746 -0.825
H 2.421 4.458 -0.135
H 3.078 2.370 3.527
H 1.409 0.650 2.849

CC(=O)N[C@@H]1N[C@H]1CN

31.8 kcal/mol higher:
20
positions
C 0.588 -2.832 -1.980
C 0.051 -1.741 -1.248
O -1.294 -1.682 -1.148
N 0.833 -0.764 -0.826
C 0.285 0.483 -0.235
N 1.281 1.251 0.352
C 0.232 0.599 1.245
C -0.804 1.459 1.939
N -1.343 2.540 1.007
H 0.532 -2.808 -3.096
H 0.129 -3.787 -1.695
H 1.710 -3.016 -1.659
H 1.835 -0.839 -0.852
H -0.480 0.968 -0.843
H 1.131 2.277 0.227
H 0.686 -0.189 1.821
H -1.536 0.815 2.341
H -0.335 1.951 2.804
H -2.032 2.206 0.452
H -1.602 3.257 1.543

Relaxed:
20
positions
C 0.639 -2.896 -1.954
C -0.030 -1.716 -1.292
O -1.241 -1.627 -1.180
N 0.802 -0.739 -0.854
C 0.294 0.449 -0.252
N 1.317 1.255 0.394
C 0.282 0.604 1.215
C -0.753 1.453 1.907
N -1.246 2.509 1.026
H 0.542 -2.789 -3.034
H 0.118 -3.802 -1.658
H 1.694 -2.978 -1.703
H 1.799 -0.825 -0.930
H -0.468 0.948 -0.832
H 1.049 2.229 0.284
H 0.655 -0.232 1.793
H -1.544 0.797 2.285
H -0.286 1.926 2.772
H -1.997 2.164 0.443
H -1.627 3.270 1.569

C/N=C(\CCN)C(N)=O

39.8 kcal/mol higher:
20
positions
C 2.003 1.076 0.603
N 1.384 0.452 -0.659
C 0.484 -0.411 -0.390
C -0.126 -0.891 0.924
C -1.573 -0.299 1.149
N -1.378 1.143 1.191
C -0.200 -1.118 -1.598
N 0.333 -0.495 -2.798
O -0.978 -1.944 -1.582
H 2.609 1.921 0.181
H 1.212 1.538 1.240
H 2.611 0.370 1.129
H 0.504 -0.594 1.704
H -0.272 -1.925 0.808
H -2.192 -0.624 0.485
H -1.902 -0.610 2.169
H -1.285 1.523 0.356
H -2.290 1.556 1.592
H -0.032 -0.934 -3.649
H 0.998 0.170 -2.777

Relaxed:
20
positions
C 1.975 1.103 0.565
N 1.349 0.468 -0.588
C 0.442 -0.407 -0.402
C -0.125 -0.890 0.902
C -1.502 -0.282 1.169
N -1.410 1.178 1.241
C -0.162 -1.033 -1.646
N 0.263 -0.493 -2.805
O -0.974 -1.939 -1.562
H 2.635 1.890 0.213
H 1.235 1.527 1.242
H 2.576 0.378 1.117
H 0.547 -0.638 1.719
H -0.233 -1.973 0.844
H -2.199 -0.642 0.408
H -1.852 -0.642 2.136
H -1.262 1.562 0.314
H -2.285 1.564 1.568
H -0.021 -0.917 -3.668
H 1.005 0.183 -2.765

OCC[C@@H](F)c1ccccc1

13.9 kcal/mol higher:
22
positions
O 2.634 1.609 -1.792
C 1.762 2.377 -0.970
C 0.575 1.503 -0.633
C 1.060 0.234 0.146
F 1.455 0.766 1.423
C -0.198 -0.627 0.445
C -0.922 -0.587 1.632
C -2.021 -1.422 1.807
C -2.405 -2.297 0.799
C -1.681 -2.342 -0.388
C -0.580 -1.512 -0.562
H 3.441 2.105 -1.929
H 1.423 3.270 -1.499
H 2.267 2.687 -0.053
H 0.112 1.151 -1.555
H -0.172 2.080 -0.084
H 1.781 -0.237 -0.277
H -0.616 0.088 2.418
H -2.576 -1.389 2.735
H -3.260 -2.944 0.937
H -1.969 -3.025 -1.174
H -0.012 -1.553 -1.483

Relaxed:
22
positions
O 2.634 1.609 -1.792
C 1.762 2.377 -0.970
C 0.575 1.503 -0.633
C 0.962 0.298 0.203
F 1.455 0.766 1.423
C -0.198 -0.627 0.445
C -0.922 -0.587 1.632
C -2.021 -1.422 1.807
C -2.405 -2.297 0.799
C -1.681 -2.342 -0.388
C -0.580 -1.512 -0.562
H 3.441 2.105 -1.929
H 1.423 3.270 -1.499
H 2.267 2.687 -0.053
H 0.112 1.151 -1.555
H -0.172 2.080 -0.084
H 1.781 -0.237 -0.277
H -0.616 0.088 2.418
H -2.576 -1.389 2.735
H -3.260 -2.944 0.937
H -1.969 -3.025 -1.174
H -0.012 -1.553 -1.483

C#CC[C@H]1C=C[C@H](CC(C)=O)C=C1

Relaxed:
27
positions
C 2.704 -1.839 4.145
C 1.676 -1.837 3.516
C 0.439 -1.794 2.740
C 0.345 -0.542 1.842
C 1.456 -0.519 0.835
C 1.260 -0.410 -0.479
C -0.085 -0.261 -1.122
C -0.165 1.076 -1.864
C -1.366 1.207 -2.778
C -1.667 2.594 -3.282
O -2.041 0.252 -3.091
C -1.197 -0.380 -0.124
C -1.004 -0.486 1.191
H 3.606 -1.854 4.705
H -0.413 -1.808 3.422
H 0.366 -2.685 2.115
H 0.457 0.323 2.506
H 2.462 -0.614 1.224
H 2.117 -0.412 -1.144
H -0.215 -1.043 -1.877
H 0.721 1.215 -2.492
H -0.161 1.908 -1.154
H -0.756 3.099 -3.602
H -2.382 2.547 -4.097
H -2.090 3.179 -2.464
H -2.206 -0.363 -0.519
H -1.863 -0.552 1.850

21.3 kcal/mol higher:
27
positions
C 2.704 -1.839 4.145
C 1.676 -1.837 3.516
C 0.439 -1.794 2.740
C 0.345 -0.542 1.842
C 1.456 -0.519 0.835
C 1.260 -0.410 -0.479
C -0.085 -0.261 -1.122
C -0.165 1.076 -1.864
C -1.366 1.207 -2.778
C -1.667 2.594 -3.282
O -2.041 0.252 -3.091
C -1.197 -0.380 -0.124
C -1.004 -0.486 1.191
H 3.606 -1.854 4.705
H -0.413 -1.808 3.422
H 0.366 -2.685 2.115
H 0.491 0.582 2.705
H 2.462 -0.614 1.224
H 2.117 -0.412 -1.144
H -0.215 -1.043 -1.877
H 0.721 1.215 -2.492
H -0.161 1.908 -1.154
H -0.756 3.099 -3.602
H -2.382 2.547 -4.097
H -2.090 3.179 -2.464
H -2.206 -0.363 -0.519
H -1.863 -0.552 1.850